Calculated positions (Å), relaxed positions (Å), forces (kJ/mol/Å, ±0.9) and work on the way back, half of force times distance (kJ/mol), distorted molecules. Atoms in the order of the SMILES, hydrogens last

## CCCC(=O)O[C@H](C)CC=O

25
positions, relaxed positions, forces, work
C -0.902 -1.252 -2.764 -0.902 -1.252 -2.764 2.0 2.3 2.6 0.0
C 0.234 -2.051 -2.140 0.234 -2.051 -2.140 10.0 2.2 -2.4 0.0
C 0.254 -1.935 -0.623 0.254 -1.935 -0.623 525.5 137.1 -231.4 0.0
C 0.647 -0.558 -0.159 0.647 -0.558 -0.159 13.7 2.2 -6.7 0.0
O 1.301 0.231 -0.794 1.301 0.231 -0.794 -1.4 1.3 1.9 0.0
O 0.199 -0.313 1.089 0.199 -0.313 1.089 -0.9 -1.9 -3.4 0.0
C 0.534 0.974 1.648 0.534 0.974 1.648 0.2 -2.3 2.5 0.0
C 0.627 0.776 3.143 0.627 0.776 3.143 -2.0 0.2 -0.7 0.0
C -0.552 1.975 1.271 -0.552 1.975 1.271 -2.9 1.0 -0.3 0.0
C -0.626 2.242 -0.210 -0.626 2.242 -0.210 -0.3 -1.5 -0.8 0.0
O -1.581 1.950 -0.888 -1.581 1.950 -0.888 1.3 1.0 1.1 0.0
H -1.868 -1.609 -2.408 -1.868 -1.609 -2.408 -2.6 -0.5 0.3 0.0
H -0.825 -0.194 -2.516 -0.825 -0.194 -2.516 -0.2 -1.3 -0.4 0.0
H -0.891 -1.343 -3.849 -0.891 -1.343 -3.849 -0.7 -0.5 -1.4 0.0
H 1.191 -1.706 -2.532 1.191 -1.706 -2.532 -1.8 -1.3 -1.4 0.0
H 0.138 -3.105 -2.404 0.138 -3.105 -2.404 -0.2 0.3 -0.3 0.0
H 0.980 -2.625 -0.186 0.980 -2.625 -0.186 10.1 2.0 -3.4 0.0
H -0.597 -2.152 -0.240 -0.714 -2.181 -0.188 -552.3 -141.4 244.9 40.7
H 1.492 1.284 1.235 1.492 1.284 1.235 0.6 0.2 -0.7 0.0
H -0.327 0.435 3.542 -0.327 0.435 3.542 -0.2 0.0 -0.2 0.0
H 0.892 1.713 3.627 0.892 1.713 3.627 0.2 1.2 0.5 0.0
H 1.386 0.035 3.381 1.386 0.035 3.381 1.0 -0.9 -0.1 0.0
H -0.327 2.919 1.774 -0.327 2.919 1.774 0.5 0.4 -0.1 0.0
H -1.521 1.612 1.611 -1.521 1.612 1.611 0.6 0.0 -0.2 0.0
H 0.255 2.729 -0.657 0.255 2.729 -0.657 -0.3 0.5 -0.1 0.0

Sum of the work: 40.7 kJ/mol. Energy above the relaxed shape: 35.8 kJ/mol

## C=C/C=C(/Cl)C(=O)CCl

15
positions, relaxed positions, forces, work
C -0.382 -2.541 -1.749 -0.382 -2.541 -1.749 3.3 19.4 3.7 0.0
C -0.152 -1.329 -1.226 -0.152 -1.329 -1.226 -15.2 -45.7 -53.6 0.0
C 0.119 -1.175 0.190 0.119 -1.175 0.190 -206.0 -1021.8 -534.9 0.0
C 0.328 -0.161 0.767 0.357 -0.024 0.845 238.9 1303.9 717.1 120.7
Cl 0.624 -0.078 2.560 0.624 -0.078 2.560 -14.1 -47.2 -93.3 0.0
C 0.407 1.328 0.220 0.407 1.328 0.220 -13.7 -173.1 -78.3 0.0
O 0.696 1.474 -0.948 0.696 1.474 -0.948 4.2 20.7 37.3 0.0
C 0.075 2.535 1.073 0.075 2.535 1.073 3.1 -30.6 24.8 0.0
Cl -1.616 2.422 1.618 -1.616 2.422 1.618 1.1 -1.4 -2.7 0.0
H -0.362 -3.431 -1.134 -0.362 -3.431 -1.134 -0.4 0.2 0.1 0.0
H -0.590 -2.665 -2.801 -0.590 -2.665 -2.801 0.1 0.1 0.2 0.0
H -0.158 -0.448 -1.848 -0.158 -0.448 -1.848 -0.5 -0.2 1.0 0.0
H 0.103 -2.081 0.783 0.103 -2.081 0.783 -0.5 -19.9 -14.4 0.0
H 0.177 3.422 0.460 0.177 3.422 0.460 1.7 -4.9 -4.7 0.0
H 0.702 2.592 1.958 0.702 2.592 1.958 -2.1 0.5 -2.0 0.0

Sum of the work: 120.7 kJ/mol. Energy above the relaxed shape: 108.0 kJ/mol

## C[S@](=O)[C@@H]1C[C@H]1S(C)(=O)=O

20
positions, relaxed positions, forces, work
C -1.278 2.599 0.398 -1.201 2.650 0.365 565.6 207.4 -288.0 31.8
S 0.107 2.146 1.418 0.118 2.147 1.471 -1.6 -58.1 179.4 4.7
O 1.394 2.404 0.744 1.399 2.457 0.788 -2.1 23.3 -60.6 -0.7
C -0.148 0.376 1.273 -0.133 0.388 1.246 142.7 -58.5 -58.1 1.5
C 1.108 -0.524 1.430 1.064 -0.500 1.324 -296.2 382.1 -344.7 29.4
C 0.358 -0.163 -0.059 0.448 -0.188 -0.011 285.3 110.3 331.5 19.4
S -0.573 -1.318 -0.788 -0.562 -1.365 -0.819 9.1 -663.6 213.1 12.3
C 0.591 -2.367 -1.819 0.585 -2.348 -1.728 -348.8 -212.8 748.1 33.1
O -1.407 -0.733 -1.724 -1.389 -0.661 -1.754 -245.6 204.1 -231.4 8.6
O -1.187 -2.205 0.275 -1.161 -2.191 0.189 166.9 225.5 -228.0 13.6
H -2.109 2.265 0.791 -2.155 2.332 0.783 -417.3 -158.0 168.8 3.6
H -0.951 2.197 -0.583 -1.036 2.198 -0.611 -90.1 13.8 27.0 3.5
H -1.155 3.689 0.365 -1.163 3.735 0.301 -59.3 -23.3 -6.4 -0.1
H -1.106 0.004 1.615 -1.080 0.003 1.602 6.6 -4.0 10.3 0.0
H 2.028 -0.013 1.514 2.022 -0.034 1.505 76.5 18.1 13.0 -0.5
H 0.890 -1.451 1.755 0.899 -1.485 1.736 -29.7 -283.4 107.6 3.7
H 0.996 0.483 -0.684 0.975 0.495 -0.664 -57.9 -24.6 31.4 0.8
H 0.039 -3.121 -2.219 -0.006 -3.104 -2.239 -178.4 -161.1 -140.9 4.1
H 1.228 -2.836 -1.114 1.280 -2.813 -1.035 88.1 -25.6 61.3 4.4
H 1.041 -1.796 -2.397 1.098 -1.719 -2.449 386.2 488.3 -533.6 43.7

Sum of the work: 216.8 kJ/mol. Energy above the relaxed shape: 212.4 kJ/mol

## C=C(/C=C/CC)CN

21
positions, relaxed positions, forces, work
C 0.330 0.702 2.596 0.330 0.702 2.596 1.0 -1.3 1.0 0.0
C 0.125 0.017 1.462 0.125 0.017 1.462 0.2 5.7 3.7 0.0
C -0.293 0.727 0.252 -0.293 0.727 0.252 8.7 -17.9 20.4 0.0
C -0.522 0.168 -0.944 -0.522 0.168 -0.944 -32.9 146.8 -21.4 0.0
C -0.950 1.061 -2.129 -0.932 0.935 -2.161 93.1 -913.3 -232.5 62.1
C 0.098 0.822 -3.283 0.098 0.822 -3.283 -42.6 103.1 53.8 0.0
C 0.306 -1.482 1.371 0.306 -1.482 1.371 1.5 0.0 -1.2 0.0
N 0.715 -2.190 2.572 0.715 -2.190 2.572 0.8 -0.6 -1.1 0.0
H 0.639 0.216 3.509 0.639 0.216 3.509 0.0 -0.3 1.1 0.0
H 0.190 1.773 2.625 0.190 1.773 2.625 -0.1 0.0 -0.4 0.0
H -0.423 1.800 0.355 -0.423 1.800 0.355 0.5 -2.1 2.4 0.0
H -0.393 -0.901 -1.074 -0.393 -0.901 -1.074 -10.2 13.1 -29.2 0.0
H -1.892 0.555 -2.521 -1.892 0.555 -2.521 67.9 105.3 46.3 0.0
H -1.084 1.982 -1.895 -1.084 1.982 -1.895 -75.8 563.2 145.7 0.0
H -0.222 1.374 -4.166 -0.222 1.374 -4.166 10.5 -0.6 -10.1 0.0
H 0.244 -0.218 -3.573 0.244 -0.218 -3.573 -28.4 -0.2 29.9 0.0
H 1.061 1.216 -2.962 1.061 1.216 -2.962 7.6 -0.6 -10.0 0.0
H 1.039 -1.694 0.589 1.039 -1.694 0.589 -0.5 -0.1 1.2 0.0
H -0.632 -1.921 1.025 -0.632 -1.921 1.025 -0.3 -0.4 0.2 0.0
H 0.045 -2.043 3.314 0.045 -2.043 3.314 -1.5 0.0 0.8 0.0
H 1.602 -1.838 2.906 1.602 -1.838 2.906 0.5 0.3 -0.6 0.0

Sum of the work: 62.1 kJ/mol. Energy above the relaxed shape: 56.7 kJ/mol

## C=C[C@H]1CC[C@@H]1[C@@H]1CO1

21
positions, relaxed positions, forces, work
C 3.005 1.113 0.060 2.931 1.159 0.084 -413.8 428.6 435.7 30.4
C 1.751 1.099 0.677 1.745 1.059 0.686 150.9 -257.7 -159.3 4.0
C 0.793 -0.108 0.497 0.787 -0.058 0.490 -123.5 229.1 31.7 6.0
C 0.157 -0.737 1.772 0.152 -0.736 1.729 -40.8 -186.7 -242.9 5.2
C -1.268 -0.897 0.984 -1.173 -0.844 0.946 484.9 243.1 -98.3 31.3
C -0.712 0.309 -0.021 -0.658 0.278 0.023 234.6 -434.6 384.5 21.5
C -0.913 0.193 -1.404 -0.932 0.214 -1.444 -91.9 211.4 -446.2 12.0
C -2.123 -0.481 -1.930 -2.113 -0.459 -1.981 31.6 145.5 -162.4 5.9
O -0.865 -1.054 -2.101 -0.826 -1.082 -2.044 135.6 -73.6 83.7 6.1
H 3.590 2.015 0.244 3.584 2.001 0.260 26.7 -52.6 -34.7 0.0
H 3.265 0.363 -0.519 3.273 0.394 -0.600 142.4 -314.7 -261.4 6.3
H 1.377 1.832 1.367 1.430 1.844 1.368 22.2 52.3 3.5 0.9
H 1.156 -0.840 -0.194 1.205 -0.813 -0.178 38.5 -40.4 -31.1 0.1
H 0.133 0.034 2.481 0.072 -0.027 2.552 -18.3 61.6 142.4 3.7
H 0.661 -1.702 2.088 0.615 -1.652 2.089 -72.1 126.8 7.9 4.8
H -2.141 -0.722 1.479 -2.102 -0.673 1.486 -221.5 26.7 122.5 -3.2
H -1.195 -1.761 0.413 -1.232 -1.784 0.400 -34.7 -171.6 -71.0 3.1
H -1.019 1.169 0.446 -0.949 1.260 0.405 -53.7 234.7 48.2 7.8
H -0.477 1.074 -2.058 -0.483 1.000 -2.044 -85.3 -171.9 124.7 7.5
H -2.760 -0.964 -1.256 -2.806 -0.926 -1.291 -88.0 -63.5 86.2 -0.7
H -2.539 -0.155 -2.883 -2.522 -0.157 -2.936 -23.9 7.3 36.1 -1.2

Sum of the work: 151.6 kJ/mol. Energy above the relaxed shape: 154.5 kJ/mol